Proton affinities, calculated (gas phase, 298.15 K, from a machine-learned potential, ±2 kJ/mol)

c1cc2c(c(NC3CCCCO3)c1)CCC2

ion formed: atom | proton affinity (kJ/mol)
c1cc2c(c([NH2+]C3CCCCO3)c1)CCC2: N | 939.7

COCCC(C)CO

C[OH+]CCC(C)CO: O | 903.0

CS(=O)CC(O)CCO

CS(=[OH+])CC(O)CCO: O | 934.9

CC(=O)CCN(C=O)Cc1ccccc1

CC(=O)CCN(C=[OH+])Cc1ccccc1: O | 942.0